**Proton affinities (computed, gas phase, 298.15 K, from a machine-learned potential, ±2 kJ/mol)**

**O=Cc1cc[nH]c(=O)c1**

ion formed: atom; proton affinity (kJ/mol)
- O=c1cc(C=[OH+])cc[nH]1: O; 779.0

**O=c1cc(B(O)O)cc[nH]1**

- O=c1cc(B(O)[OH2+])cc[nH]1: O; 739.8